Calculated bonds broken and formed (isolated molecules, 298.15 K, bond dissociation enthalpies in kJ/mol, machine-learned potential, ±2 kJ/mol)

CN(CC=O)C(=O)CCN + BrBr → NCBr + CN(CC=O)C(=O)CBr
Broken: C-C in CN(CC=O)C(=O)CCN 340.3, Br-Br in BrBr 192.5
Formed: C-Br in NCBr 285.1, C-Br in CN(CC=O)C(=O)CBr 272.6
ΔH = 532.8 - 557.7 = -24.9 kJ/mol